# Computed effects of one substituent (gas phase, 298.15 K, machine-learned potential, ±2 kJ/mol)

## Bond dissociation enthalpy

substituent: molecule, product, bond dissociation enthalpy (kJ/mol)
- cyclobutyl: NC(=O)CBC1CCC1, NC(=O)C[B]C1CCC1 + [H], 432.6
- chloromethyl: NC(=O)CBCCl, NC(=O)C[B]CCl + [H], 433.0
- methyl: CBCC(N)=O, C[B]CC(N)=O + [H], 434.1
- isopropyl: CC(C)BCC(N)=O, CC(C)[B]CC(N)=O + [H], 434.7
- benzyl: NC(=O)CBCc1ccccc1, NC(=O)C[B]Cc1ccccc1 + [H], 436.2
- H: BCC(N)=O, [BH]CC(N)=O + [H], 438.7

- 2-thienyl: C#CCC(O)CC(=O)Cc1cccs1, C#CCC(O)[CH]C(=O)Cc1cccs1 + [H], 389.9
- ethynyl: C#CCC(=O)CC(O)CC#C, C#CCC(=O)[CH]C(O)CC#C + [H], 391.4
- H: C#CCC(O)CC(C)=O, C#CCC(O)[CH]C(C)=O + [H], 394.7
- methyl: C#CCC(O)CC(=O)CC, C#CCC(O)[CH]C(=O)CC + [H], 394.9
- acetoxy: C#CCC(O)CC(=O)COC(C)=O, C#CCC(O)[CH]C(=O)COC(C)=O + [H], 395.3
- 2-oxopropyl: C#CCC(O)CC(=O)CCC(C)=O, C#CCC(O)[CH]C(=O)CCC(C)=O + [H], 400.7

## Proton affinity

substituent: molecule, product, proton affinity (kJ/mol)
- carboxy: O=C=C(CC1CCC1)C(=O)O, O=C(O)C(=C=[OH+])CC1CCC1, 664.3
- methylsulfonyl: CS(=O)(=O)C(=C=O)CC1CCC1, CS(=O)(=O)C(=C=[OH+])CC1CCC1, 672.3
- H: O=C=CCC1CCC1, [OH+]=C=CCC1CCC1, 702.4
- 2-furyl: O=C=C(CC1CCC1)c1ccco1, [OH+]=C=C(CC1CCC1)c1ccco1, 724.8
- hydroxy: O=C=C(O)CC1CCC1, OC(=C=[OH+])CC1CCC1, 728.5
- 4-methoxyphenyl: COc1ccc(C(=C=O)CC2CCC2)cc1, COc1ccc(C(=C=[OH+])CC2CCC2)cc1, 744.0
- methoxy: COC(=C=O)CC1CCC1, COC(=C=[OH+])CC1CCC1, 750.7